Tautomers, calculated (isolated molecules, 298.15 K, ±0.5 kcal/mol)

tautomer A: tautomer B; ΔH (A to B) (kcal/mol); ΔG (A to B) (kcal/mol)
OC1=CCC(S)CC1C1CC1: O=C1CCC(S)CC1C1CC1; -9.4; -9.8
OC1=C(C2CC2)CC(S)CC1: O=C1CCC(S)CC1C1CC1; -7.0; -7.3
CNC(O)C(=N)CO: CNC(=O)C(N)CO; -23.7; -23.8
CNC(O)C(N)=CO: CNC(=O)C(N)CO; -25.2; -26.1
CNC(O)=C(N)CO: CNC(=O)C(N)CO; -27.0; -27.0
CN=C(O)C(N)CO: CNC(=O)C(N)CO; -12.5; -13.1
COC(=O)CC(=O)C1=CC=CC(=O)C1: COC(=O)CC(=O)c1cccc(O)c1; -17.6; -16.8
COC(=O)C=C(O)c1cccc(O)c1: COC(=O)CC(=O)c1cccc(O)c1; 2.1; 1.3
C=C(O)c1ncccc1N(C)C: CC(=O)c1ncccc1N(C)C; -6.8; -7.9